## Deprotonation enthalpies of COCC(C)(C)CN, calculated (gas phase, 298.15 K, ±1.9 kJ/mol)

| ion formed | atom | deprotonation enthalpy (kJ/mol) |
| --- | --- | --- |
| COCC(C)(C)C[NH-] | N | 1642.2 |